Conformers, computed (gas phase, atoms numbered as in the SMILES, hydrogens last, machine-learned potential, ±0.004 eV):

C=C(/C=C/c1ccc(C)cc1)CO

conformer: shape, ΔE (eV)
- 1: C1-C2-C3-C4 178°; C3-C4-C5-C6 170°; C1-C2-C12-O13 -117°; C2-C12-O13-H27 52°, 0.000
- 2: C1-C2-C3-C4 177°; C3-C4-C5-C6 171°; C1-C2-C12-O13 4°; C2-C12-O13-H27 64°, 0.015
- 3: C1-C2-C3-C4 -179°; C3-C4-C5-C6 -170°; C1-C2-C12-O13 116°; C2-C12-O13-H27 -178°, 0.074
- 4: C1-C2-C3-C4 28°; C3-C4-C5-C6 -176°; C1-C2-C12-O13 -128°; C2-C12-O13-H27 55°, 0.103
- 5: C1-C2-C3-C4 -34°; C3-C4-C5-C6 166°; C1-C2-C12-O13 4°; C2-C12-O13-H27 63°, 0.123

C=C(/C=C\c1ccc(C)cc1)CO

- 1: C1-C2-C3-C4 167°; C3-C4-C5-C6 -54°; C1-C2-C12-O13 15°; C2-C12-O13-H27 59°, 0.000
- 2: C1-C2-C3-C4 -59°; C3-C4-C5-C6 -37°; C1-C2-C12-O13 118°; C2-C12-O13-H27 58°, 0.011
- 3: C1-C2-C3-C4 -48°; C3-C4-C5-C6 -39°; C1-C2-C12-O13 -6°; C2-C12-O13-H27 -60°, 0.025
- 4: C1-C2-C3-C4 -40°; C3-C4-C5-C6 -45°; C1-C2-C12-O13 -115°; C2-C12-O13-H27 58°, 0.025
- 5: C1-C2-C3-C4 180°; C3-C4-C5-C6 -92°; C1-C2-C12-O13 0°; C2-C12-O13-H27 179°, 0.030